Computed conformers of NC[C@@H]1C[C@H](C2CC2)OC1=O (isolated molecules, atoms numbered as in the SMILES, hydrogens last, from a machine-learned potential, ±0.4 kJ/mol)

conformer: shape, relative energy (kJ/mol)
1: H12-N1-C2-C3 77°; N1-C2-C3-C4 62°; C4-C5-C6-C7 89°, 0.00
2: H12-N1-C2-C3 78°; N1-C2-C3-C4 62°; C4-C5-C6-C7 -151°, 1.38
3: H12-N1-C2-C3 179°; N1-C2-C3-C4 -173°; C4-C5-C6-C7 89°; hydrogen bond N1-H···O11 2.29 Å, 2.31
4: H12-N1-C2-C3 -165°; N1-C2-C3-C4 62°; C4-C5-C6-C7 -43°, 2.59
5: H12-N1-C2-C3 64°; N1-C2-C3-C4 -178°; C4-C5-C6-C7 159°, 4.49